One bond to hydrogen stretched or pressed, calculated positions (Å) and forces (eV/Å, ±0.009). Atoms in the order of the SMILES, hydrogens last

molecule                          bond     relaxed length (Å)  length (Å)  force on H, away from its neighbour (eV/Å)  energy above the relaxed shape (eV)
CN(C)c1ccc(B(O)O)cc1              C5–H19   1.08                0.99        3.95                                        0.16
CC(=O)C[C@@H](O)/C=C/C(=O)C(C)=O  C12–H23  1.08                1.19        -2.71                                       0.16
FCc1ccc(Cl)cc1                    C4–H12   1.08                0.99        3.94                                        0.16
COC(=O)[C@@H]1CC[C@@H](Br)C1=O    C7–H19   1.09                1.31        -4.01                                       0.53
O=C[C@@H]1C[C@H]1/C=C/c1cccs1     C4–H15   1.08                1.00        3.86                                        0.15
C=C/C=C(\C=C)C(=O)CCO             C3–H15   1.09                0.99        3.86                                        0.15
CC(=O)/C=C(/O)[S@@](C)=O          C8–H16   1.09                0.95        6.47                                        0.37

## CN(C)c1ccc(B(O)O)cc1

atom  x (Å)  y (Å)  z (Å)  Fx (eV/Å)  Fy (eV/Å)  Fz (eV/Å)
C1    -0.44  2.53   -1.94  0.00       -0.03      0.01
N2    -0.11  1.12   -1.99  0.00       0.02       -0.01
C3    -0.62  0.39   -3.14  -0.02      0.03       0.01
C4    0.01   0.44   -0.79  0.01       -0.10      0.04
C5    0.16   1.13   0.42   0.04       -3.76      -0.10
C6    0.33   0.44   1.61   0.00       -0.07      -0.02
C7    0.35   -0.96  1.66   0.00       -0.02      0.04
B8    0.54   -1.72  3.00   0.00       -0.01      -0.05
O9    0.69   -0.99  4.15   0.01       -0.01      0.05
O10   0.54   -3.09  2.97   0.00       0.01       0.00
C11   0.18   -1.63  0.45   0.00       0.01       -0.02
C12   0.01   -0.96  -0.75  0.01       0.00       0.00
H13   -0.50  2.91   -2.96  0.00       0.01       0.01
H14   -1.39  2.73   -1.44  -0.01      0.00       0.00
H15   0.34   3.09   -1.43  0.01       0.00       0.02
H16   0.06   -0.41  -3.41  0.01       -0.02      0.00
H17   -0.69  1.07   -3.98  0.01       -0.01      0.00
H18   -1.61  -0.04  -2.95  0.00       0.00       0.00
H19   0.15   2.12   0.44   -0.05      3.95       0.06
H20   0.45   1.00   2.53   0.00       0.01       0.00
H21   0.80   -1.51  4.94   0.00       0.02       -0.02
H22   0.67   -3.51  3.82   0.00       0.00       0.01
H23   0.18   -2.72  0.44   0.00       0.00       0.00
H24   -0.12  -1.54  -1.66  -0.01      -0.01      -0.01

## CC(=O)C[C@@H](O)/C=C/C(=O)C(C)=O

atom  x (Å)  y (Å)  z (Å)  Fx (eV/Å)  Fy (eV/Å)  Fz (eV/Å)
C1    1.37   4.46   -0.03  -0.01      -0.03      -0.02
C2    1.78   3.02   0.13   -0.03      0.03       0.00
O3    2.88   2.70   0.52   0.03       -0.01      0.01
C4    0.73   1.98   -0.22  0.01       0.00       -0.02
C5    1.29   0.55   -0.16  0.02       0.00       -0.03
O6    1.72   0.23   1.14   0.01       0.01       0.01
C7    0.24   -0.42  -0.60  -0.02      -0.03      0.03
C8    -0.25  -1.40  0.17   0.02       0.02       -0.02
C9    -1.28  -2.29  -0.37  -0.01      0.00       -0.01
O10   -1.74  -2.22  -1.49  0.00       0.00       0.00
C11   -1.82  -3.38  0.58   -0.03      -0.10      0.10
C12   -2.83  -4.32  0.00   -0.74      -1.57      1.71
O13   -1.43  -3.42  1.72   0.02       0.04       -0.01
H14   1.14   4.66   -1.08  0.00       0.00       0.00
H15   2.17   5.11   0.31   0.01       0.01       0.01
H16   0.46   4.65   0.54   0.00       0.00       0.00
H17   -0.09  2.07   0.49   -0.01      0.00       0.01
H18   0.33   2.20   -1.21  0.01       0.00       0.01
H19   2.13   0.49   -0.87  -0.01      0.00       0.02
H20   2.45   0.83   1.33   -0.02      -0.01      0.00
H21   -0.14  -0.30  -1.60  0.00       0.01       -0.01
H22   0.10   -1.56  1.18   0.00       0.00       0.00
H23   -3.18  -5.09  0.84   0.81       1.75       -1.91
H24   -2.38  -4.86  -0.85  -0.02      -0.06      0.06
H25   -3.67  -3.77  -0.40  -0.03      -0.05      0.06

## FCc1ccc(Cl)cc1

atom  x (Å)  y (Å)  z (Å)  Fx (eV/Å)  Fy (eV/Å)  Fz (eV/Å)
F1    -1.76  -1.98  -1.49  0.02       0.02       0.00
C2    -1.83  -1.27  -0.30  0.01       -0.03      -0.01
C3    -0.60  -0.43  -0.11  -0.01      0.07       0.08
C4    0.43   -0.42  -1.03  0.24       2.14       3.10
C5    1.55   0.38   -0.83  -0.05      0.04       0.09
C6    1.63   1.16   0.31   0.05       0.01       -0.02
Cl7   3.02   2.17   0.57   -0.01      -0.01      0.00
C8    0.61   1.17   1.25   -0.04      0.00       0.00
C9    -0.50  0.37   1.04   -0.01      -0.01      0.02
H10   -2.72  -0.66  -0.34  0.00       0.00       0.01
H11   -1.93  -2.00  0.50   0.00       0.01       0.00
H12   0.37   -0.98  -1.85  -0.25      -2.24      -3.23
H13   2.36   0.40   -1.55  0.02       0.00       -0.02
H14   0.69   1.78   2.13   0.00       -0.01      -0.01
H15   -1.30  0.37   1.77   0.01       0.00       -0.01

## COC(=O)[C@@H]1CC[C@@H](Br)C1=O

atom  x (Å)  y (Å)  z (Å)  Fx (eV/Å)  Fy (eV/Å)  Fz (eV/Å)
C1    0.75   -1.32  -3.08  -0.01      -0.02      -0.03
O2    1.14   -0.63  -1.89  0.00       0.00       0.02
C3    0.28   -0.75  -0.87  0.01       0.01       -0.01
O4    -0.72  -1.43  -0.90  -0.01      0.00       0.00
C5    0.70   0.09   0.31   -0.01      0.03       -0.02
C6    0.19   -0.47  1.64   -0.03      -0.02      0.17
C7    -1.15  0.24   1.88   -0.95      -0.08      3.32
C8    -0.92  1.65   1.37   -0.06      0.03       0.22
Br9   0.14   2.70   2.65   0.00       0.00       -0.03
C10   -0.01  1.46   0.16   0.02       -0.05      0.01
O11   0.09   2.21   -0.77  -0.01      0.02       -0.02
H12   -0.21  -0.94  -3.44  0.01       0.00       0.00
H13   1.53   -1.12  -3.80  -0.01      0.00       0.01
H14   0.66   -2.39  -2.89  0.00       0.02       0.00
H15   1.77   0.25   0.27   -0.02      -0.01      0.01
H16   0.06   -1.55  1.59   -0.01      0.01       0.01
H17   0.89   -0.23  2.43   0.00       0.00       -0.01
H18   -1.92  -0.21  1.26   -0.07      -0.02      0.17
H19   -1.53  0.21   3.13   1.15       0.11       -3.84
H20   -1.79  2.24   1.15   0.00       -0.01      0.00

## O=C[C@@H]1C[C@H]1/C=C/c1cccs1

atom  x (Å)  y (Å)  z (Å)  Fx (eV/Å)  Fy (eV/Å)  Fz (eV/Å)
O1    -2.02  -4.36  0.06   0.01       0.01       0.00
C2    -1.98  -3.55  -0.84  0.00       -0.01      0.01
C3    -1.03  -2.43  -0.89  -0.01      0.03       -0.02
C4    0.30   -2.60  -0.19  -0.56      3.34       -1.50
C5    -0.72  -1.74  0.45   -0.02      0.02       0.00
C6    -0.61  -0.27  0.47   0.03       0.01       -0.02
C7    0.54   0.41   0.35   -0.04      0.01       0.00
C8    0.67   1.86   0.33   0.00       0.02       0.00
C9    1.84   2.57   0.26   -0.02      0.03       0.01
C10   1.64   3.98   0.27   0.00       -0.04      -0.01
C11   0.32   4.31   0.33   -0.02      0.03       0.00
S12   -0.68  2.92   0.39   0.01       -0.01      0.00
H13   -2.69  -3.63  -1.69  0.01       0.00       -0.01
H14   -1.06  -1.79  -1.76  -0.01      0.01       -0.01
H15   0.46   -3.50  0.21   0.59       -3.48      1.57
H16   1.15   -2.14  -0.67  -0.01      0.06       -0.02
H17   -1.25  -2.19  1.27   0.02       0.01       -0.01
H18   -1.54  0.28   0.59   -0.01      0.01       0.01
H19   1.48   -0.13  0.25   0.02       -0.01      -0.01
H20   2.81   2.10   0.22   0.02       -0.02      -0.01
H21   2.44   4.70   0.22   0.01       0.01       0.01
H22   -0.12  5.29   0.35   0.02       -0.03      0.00

## C=C/C=C(\C=C)C(=O)CCO

atom  x (Å)  y (Å)  z (Å)  Fx (eV/Å)  Fy (eV/Å)  Fz (eV/Å)
C1    1.22   -0.37  -3.46  0.01       0.00       0.00
C2    0.18   -0.35  -2.62  -0.10      0.00       -0.01
C3    0.35   -0.22  -1.18  -3.50      0.14       -1.16
C4    -0.63  -0.08  -0.26  -0.09      0.01       -0.07
C5    -2.06  0.04   -0.56  -0.01      -0.02      0.03
C6    -2.57  0.82   -1.52  0.04       0.01       -0.01
C7    -0.29  -0.08  1.19   -0.02      0.00       0.01
O8    -1.19  0.00   2.02   0.00       -0.01      0.00
C9    1.15   -0.18  1.64   0.03       0.01       -0.02
C10   1.27   -0.19  3.15   -0.01      -0.01      0.00
O11   0.82   1.01   3.74   0.00       -0.01      0.00
H12   2.23   -0.26  -3.10  0.00       0.00       0.00
H13   1.08   -0.49  -4.52  0.01       0.00       0.00
H14   -0.83  -0.45  -3.00  0.01       0.00       -0.01
H15   1.29   -0.25  -0.87  3.65       -0.15      1.25
H16   -2.73  -0.51  0.09   0.00       0.01       -0.01
H17   -1.94  1.44   -2.14  -0.01      0.00       0.01
H18   -3.64  0.87   -1.68  -0.02      0.00       0.00
H19   1.70   0.67   1.24   -0.01      -0.01      0.00
H20   1.60   -1.08  1.22   0.00       0.00       -0.01
H21   2.32   -0.29  3.43   0.01       0.00       0.00
H22   0.73   -1.05  3.56   0.00       0.02       -0.01
H23   -0.13  1.03   3.58   0.00       0.00       0.00

## CC(=O)/C=C(/O)[S@@](C)=O

atom  x (Å)  y (Å)  z (Å)  Fx (eV/Å)  Fy (eV/Å)  Fz (eV/Å)
C1    1.77   -0.18  -2.30  -0.01      0.01       0.01
C2    0.90   0.16   -1.12  0.02       -0.04      -0.02
O3    0.27   1.21   -1.08  -0.01      0.04       0.01
C4    0.85   -0.80  -0.04  0.00       -0.01      0.00
C5    0.20   -0.51  1.11   0.03       0.02       -0.02
O6    0.12   -1.29  2.16   -0.02      0.01       0.02
S7    -0.62  1.09   1.48   0.06       -0.08      0.01
C8    -2.15  0.74   0.59   3.78       -4.71      -1.36
O9    -0.96  0.83   2.92   0.00       0.01       -0.02
H10   2.78   -0.41  -1.97  0.00       0.00       0.00
H11   1.38   -1.06  -2.80  0.01       0.00       0.00
H12   1.79   0.65   -3.00  0.00       -0.01      0.01
H13   1.35   -1.76  -0.12  0.00       0.00       0.00
H14   -0.35  -0.74  2.85   0.01       -0.01      -0.01
H15   -2.55  -0.20  0.97   0.08       -0.05      -0.04
H16   -2.74  1.46   0.80   -3.99      4.89       1.42
H17   -1.95  0.70   -0.48  0.06       -0.08      -0.01